## Conformers (computed, gas phase, atoms numbered as in the SMILES, hydrogens last, machine-learned potential, ±0.1 kcal/mol)

### C#CCS[C@H]1C[C@H]([Si](C)(C)CCOCC)C[C@@H](C(N)=O)O1

conformer: shape, relative energy (kcal/mol)
1: C2-C3-S4-C5 -61°; C3-S4-C5-C6 173°; C6-C7-Si8-C9 -75°; C7-Si8-C11-C12 71°; Si8-C11-C12-O13 -53°, 0.00
2: C2-C3-S4-C5 -82°; C3-S4-C5-C6 -60°; C6-C7-Si8-C9 170°; C7-Si8-C11-C12 64°; Si8-C11-C12-O13 -65°, 2.17
3: C2-C3-S4-C5 89°; C3-S4-C5-C6 -60°; C6-C7-Si8-C9 -55°; C7-Si8-C11-C12 -55°; Si8-C11-C12-O13 -178°; S4 on C5 equatorial; Si8 on C7 axial; C18 on C17 equatorial, 2.62
4: C2-C3-S4-C5 -83°; C3-S4-C5-C6 -68°; C6-C7-Si8-C9 63°; C7-Si8-C11-C12 -46°; Si8-C11-C12-O13 -49°, 3.49
5: C2-C3-S4-C5 65°; C3-S4-C5-C6 148°; C6-C7-Si8-C9 -176°; C7-Si8-C11-C12 179°; Si8-C11-C12-O13 180°; S4 on C5 axial; Si8 on C7 equatorial; C18 on C17 axial, 3.59

### C#CCS[C@H]1C[C@@H]([Si](C)(C)CCOCC)C[C@@H](C(N)=O)O1

1: C2-C3-S4-C5 -61°; C3-S4-C5-C6 173°; C6-C7-Si8-C9 67°; C7-Si8-C11-C12 41°; Si8-C11-C12-O13 51°; S4 on C5 equatorial; Si8 on C7 equatorial; C18 on C17 equatorial, 0.00
2: C2-C3-S4-C5 -62°; C3-S4-C5-C6 173°; C6-C7-Si8-C9 -172°; C7-Si8-C11-C12 -158°; Si8-C11-C12-O13 -55°; S4 on C5 equatorial; Si8 on C7 equatorial; C18 on C17 equatorial, 0.33
3: C2-C3-S4-C5 177°; C3-S4-C5-C6 172°; C6-C7-Si8-C9 63°; C7-Si8-C11-C12 -158°; Si8-C11-C12-O13 -55°; S4 on C5 equatorial; Si8 on C7 equatorial; C18 on C17 equatorial, 1.80
4: C2-C3-S4-C5 88°; C3-S4-C5-C6 -58°; C6-C7-Si8-C9 -65°; C7-Si8-C11-C12 -89°; Si8-C11-C12-O13 -68°; S4 on C5 equatorial; Si8 on C7 equatorial; C18 on C17 equatorial, 1.92
5: C2-C3-S4-C5 179°; C3-S4-C5-C6 171°; C6-C7-Si8-C9 -178°; C7-Si8-C11-C12 -176°; Si8-C11-C12-O13 177°; S4 on C5 equatorial; Si8 on C7 equatorial; C18 on C17 equatorial, 4.33

### CC(=O)N[C@@H]1C=C[C@H](c2cccs2)C=C1

1: C1-C2-N4-C5 173°; C2-N4-C5-C6 -89°; C7-C8-C9-C10 118°, 0.00
2: C1-C2-N4-C5 175°; C2-N4-C5-C6 -87°; C7-C8-C9-C10 -33°, 0.71
3: C1-C2-N4-C5 -175°; C2-N4-C5-C6 -149°; C7-C8-C9-C10 -93°, 0.72
4: C1-C2-N4-C5 175°; C2-N4-C5-C6 -87°; C7-C8-C9-C10 -34°, 0.73
5: C1-C2-N4-C5 13°; C2-N4-C5-C6 -146°; C7-C8-C9-C10 118°, 3.17

### CC(=O)N[C@@H]1C=C[C@@H](c2cccs2)C=C1

1: C1-C2-N4-C5 175°; C2-N4-C5-C6 -88°; C7-C8-C9-C10 -118°, 0.00
2: C1-C2-N4-C5 -174°; C2-N4-C5-C6 -148°; C7-C8-C9-C10 65°, 0.46
3: C1-C2-N4-C5 14°; C2-N4-C5-C6 -146°; C7-C8-C9-C10 -118°, 2.80
4: C1-C2-N4-C5 179°; C2-N4-C5-C6 63°; C7-C8-C9-C10 -115°, 3.03
5: C1-C2-N4-C5 11°; C2-N4-C5-C6 -140°; C7-C8-C9-C10 40°, 3.43

### COP(=O)(OC)O[C@H](C)CC(C)=O

1: C1-O2-P3-O4 -50°; O2-P3-O5-C6 -174°; O2-P3-O7-C8 94°; P3-O7-C8-C9 -112°; O7-C8-C10-C11 -61°, 0.00
2: C1-O2-P3-O4 36°; O2-P3-O5-C6 172°; O2-P3-O7-C8 -82°; P3-O7-C8-C9 -105°; O7-C8-C10-C11 -66°, 1.24
3: C1-O2-P3-O4 177°; O2-P3-O5-C6 178°; O2-P3-O7-C8 -96°; P3-O7-C8-C9 -179°; O7-C8-C10-C11 53°, 1.83
4: C1-O2-P3-O4 41°; O2-P3-O5-C6 168°; O2-P3-O7-C8 -78°; P3-O7-C8-C9 -109°; O7-C8-C10-C11 -170°, 1.86
5: C1-O2-P3-O4 -53°; O2-P3-O5-C6 -165°; O2-P3-O7-C8 -51°; P3-O7-C8-C9 -132°; O7-C8-C10-C11 -171°, 2.11

### C=C(CC)CO/C=C\CF

1: C1-C2-C3-C4 124°; C1-C2-C5-O6 132°; C2-C5-O6-C7 -66°; C5-O6-C7-C8 159°; C7-C8-C9-F10 -121°, 0.00
2: C1-C2-C3-C4 -122°; C1-C2-C5-O6 -131°; C2-C5-O6-C7 -178°; C5-O6-C7-C8 168°; C7-C8-C9-F10 -123°, 1.11
3: C1-C2-C3-C4 0°; C1-C2-C5-O6 -124°; C2-C5-O6-C7 -178°; C5-O6-C7-C8 173°; C7-C8-C9-F10 -124°, 1.12
4: C1-C2-C3-C4 2°; C1-C2-C5-O6 0°; C2-C5-O6-C7 177°; C5-O6-C7-C8 163°; C7-C8-C9-F10 -127°, 1.42